**Isomers, computed (gas phase, 298.15 K)**

C14H16O3 (±0.3 kcal/mol)

isomer	enthalpy above the lowest of these (kcal/mol)
O=C(/C=C(\O)C1CCC1)COc1ccccc1	0.0
O=C(/C=C(/O)C1CCC1)COc1ccccc1	10.0

C11H12N4O (±0.7 kcal/mol)

isomer	enthalpy above the lowest of these (kcal/mol)
Cc1cc(C)cc(NC(=O)n2cncn2)c1	0.0
CC[C@H](C(=O)c1ccccc1)n1cnnn1	44.6
c1ncc(CO[C@H]2CCc3cnncc32)[nH]1	49.0
O/N=C/c1cc[nH]c1NCc1ccccn1	53.7
CN(C)c1ccccc1Oc1cnncn1	56.5
CN(c1ccc(NO)cc1)c1cccnn1	79.0

C6H7NO2 (±0.19 kcal/mol)

isomer	enthalpy above the lowest of these (kcal/mol)
N#CC[C@H]1C[C@@H]1C(=O)O	0.0
N#CC[C@H]1C[C@H]1C(=O)O	0.7